# Computed geometry (gas phase, Å, at the energy minimum)

22
C9H11NO
H 0.4552 1.6203 2.5869
H 0.0230 -2.6055 -1.0925
C 1.5091 -1.0971 -2.4348
C 1.1126 -0.1635 -1.3153
H 1.9542 -2.0060 -2.0297
H 1.6797 1.5191 1.3130
H 2.2423 -0.5907 -3.0537
O 1.7167 0.8784 -1.1498
C -0.3329 1.8011 0.5745
H -2.2635 0.4799 1.8656
C -2.0552 -1.5138 1.1171
H -1.2372 2.3262 0.8859
N -1.4419 -2.3822 0.3097
C 0.7624 2.0158 1.6190
H 0.6478 -1.3881 -3.0338
C -0.0216 -0.5600 -0.4277
C -0.4584 -1.8891 -0.4406
H -2.8600 -1.9118 1.7214
C -0.6779 0.3456 0.4268
C -1.7153 -0.1721 1.1986
H -0.0103 2.2154 -0.3762
H 0.9713 3.0780 1.7356
SMILES: CCc1ccncc1C(C)=O

16
C5H8FNO
H 1.7075 1.0694 0.6000
H 1.7616 0.6608 -1.7518
C 0.7605 0.8198 0.1191
H 1.5392 -0.8827 -0.9310
H -2.0030 0.6560 0.3385
H 0.2661 1.7604 -0.1333
C -1.5648 -0.1674 0.8992
F -1.8015 -1.3305 0.1452
O 0.8959 -0.7777 3.2082
C 1.0511 0.0680 -1.1746
H 0.0804 -0.3680 -2.9163
N -0.1583 -0.0824 -1.9774
H -0.7508 -0.8060 -1.5922
H -2.0963 -0.3047 1.8378
C -0.1117 0.0743 1.1077
C 0.4239 -0.3893 2.2209
SMILES: NCCC(=C=O)CF